**Conformers, calculated (isolated molecules, atoms numbered as in the SMILES, hydrogens last, machine-learned potential, ±0.4 kJ/mol)**

**O=C[C@@H]1CC[C@H](O)C[C@@H]1CO**

| conformer | shape | energy above the lowest (kJ/mol) |
| --- | --- | --- |
| 1 | O1-C2-C3-C4 139°; C5-C6-O7-H19 -173°; C8-C9-C10-O11 -40°; C9-C10-O11-H25 -55°; C2 on C3 axial; O7 on C6 equatorial; C10 on C9 equatorial; hydrogen bond O11-H···O1 1.88 Å | 0.00 |
| 2 | O1-C2-C3-C4 138°; C5-C6-O7-H19 60°; C8-C9-C10-O11 -40°; C9-C10-O11-H25 -54°; C2 on C3 axial; O7 on C6 equatorial; C10 on C9 equatorial; hydrogen bond O11-H···O1 1.88 Å | 2.50 |
| 3 | O1-C2-C3-C4 4°; C5-C6-O7-H19 -52°; C8-C9-C10-O11 -175°; C9-C10-O11-H25 -174°; C2 on C3 axial; O7 on C6 equatorial; C10 on C9 equatorial | 4.17 |
| 4 | O1-C2-C3-C4 112°; C5-C6-O7-H19 -67°; C8-C9-C10-O11 180°; C9-C10-O11-H25 -72°; C2 on C3 axial; O7 on C6 equatorial; C10 on C9 equatorial | 4.71 |
| 5 | O1-C2-C3-C4 117°; C5-C6-O7-H19 -66°; C8-C9-C10-O11 68°; C9-C10-O11-H25 -78°; C2 on C3 axial; O7 on C6 equatorial; C10 on C9 equatorial | 7.22 |

**COC(=O)c1cccc(C(F)(F)F)c1**

| conformer | shape | energy above the lowest (kJ/mol) |
| --- | --- | --- |
| 1 | C1-O2-C3-O4 0°; O2-C3-C5-C6 -180°; C8-C9-C10-F11 57° | 0.00 |
| 2 | C1-O2-C3-O4 0°; O2-C3-C5-C6 -179°; C8-C9-C10-F11 -24° | 0.04 |
| 3 | C1-O2-C3-O4 0°; O2-C3-C5-C6 -1°; C8-C9-C10-F11 -80° | 0.77 |
| 4 | C1-O2-C3-O4 0°; O2-C3-C5-C6 1°; C8-C9-C10-F11 95° | 0.86 |
| 5 | C1-O2-C3-O4 0°; O2-C3-C5-C6 178°; C8-C9-C10-F11 -35° | 4.68 |

**CC(=O)NCNC(=O)c1cccc(N)c1**

| conformer | shape | energy above the lowest (kJ/mol) |
| --- | --- | --- |
| 1 | C1-C2-N4-C5 -174°; C2-N4-C5-N6 67°; N4-C5-N6-C7 71°; C5-N6-C7-O8 11°; N6-C7-C9-C10 27° | 0.00 |
| 2 | C1-C2-N4-C5 -173°; C2-N4-C5-N6 68°; N4-C5-N6-C7 69°; C5-N6-C7-O8 11°; N6-C7-C9-C10 23° | 0.23 |
| 3 | C1-C2-N4-C5 -172°; C2-N4-C5-N6 68°; N4-C5-N6-C7 69°; C5-N6-C7-O8 8°; N6-C7-C9-C10 159° | 0.48 |
| 4 | C1-C2-N4-C5 -174°; C2-N4-C5-N6 71°; N4-C5-N6-C7 67°; C5-N6-C7-O8 7°; N6-C7-C9-C10 157° | 0.54 |

**COC(=O)N(C)CO[C@@H]1C[C@@]2(/C=N\O)[C@H](N)[C@@H](SC)O[C@@H]12**

| conformer | shape | energy above the lowest (kJ/mol) |
| --- | --- | --- |
| 1 | C1-O2-C3-O4 -6°; O2-C3-N5-C6 178°; C3-N5-C7-O8 -104°; N5-C7-O8-C9 58°; C7-O8-C9-C10 172° | 0.00 |
| 2 | C1-O2-C3-O4 -1°; O2-C3-N5-C6 169°; C3-N5-C7-O8 79°; N5-C7-O8-C9 -167°; C7-O8-C9-C10 177° | 1.20 |
| 3 | C1-O2-C3-O4 -1°; O2-C3-N5-C6 169°; C3-N5-C7-O8 79°; N5-C7-O8-C9 -165°; C7-O8-C9-C10 177° | 1.54 |
| 4 | C1-O2-C3-O4 3°; O2-C3-N5-C6 -10°; C3-N5-C7-O8 101°; N5-C7-O8-C9 -71°; C7-O8-C9-C10 -84° | 4.13 |
| 5 | C1-O2-C3-O4 1°; O2-C3-N5-C6 -14°; C3-N5-C7-O8 83°; N5-C7-O8-C9 -164°; C7-O8-C9-C10 173° | 6.02 |